A relaxed molecule, computed positions (Å). Atoms in the order of the SMILES, hydrogens last

**C=C/C=C/C(=C)C(C)=O**

Angles: C1–C2–C3 123°, C2–C3–C4 123°, C3–C4–C5 124°, C4–C5–C6 123°, C4–C5–C7 116°, C6–C5–C7 121°, C5–C7–C8 119°, C5–C7–O9 120°, C8–C7–O9 121°

C3=C4 E: C2 and C5 on opposite sides

C1: at (1.984, 2.973, -1.899)
C2: at (0.922, 2.170, -1.751)
C3: at (0.852, 1.111, -0.764)
C4: at (-0.220, 0.315, -0.610)
C5: at (-0.308, -0.773, 0.367)
C6: at (0.758, -1.459, 0.810)
C7: at (-1.689, -1.125, 0.831)
C8: at (-1.863, -2.188, 1.887)
O9: at (-2.653, -0.563, 0.352)
H10: at (2.857, 2.861, -1.269)
H11: at (2.003, 3.751, -2.645)
H12: at (0.056, 2.298, -2.391)
H13: at (1.716, 0.986, -0.119)
H14: at (-1.106, 0.490, -1.209)
H15: at (0.663, -2.242, 1.547)
H16: at (1.749, -1.255, 0.429)
H17: at (-2.919, -2.269, 2.121)
H18: at (-1.495, -3.148, 1.527)
H19: at (-1.305, -1.935, 2.788)